Geometry (computed, gas phase, Å, at the energy minimum):

24
C7H13NO3
C -0.927 -0.192 -0.907
H -2.537 0.854 -1.908
H -2.238 -0.765 -2.535
C 0.847 -0.605 1.265
C -1.757 0.129 -2.143
O -0.095 -1.085 2.082
H -0.033 -3.067 1.463
H -1.560 -0.665 -0.155
C 0.612 0.850 0.946
H -1.072 1.765 -0.049
C -0.286 1.056 -0.315
O 1.754 -1.265 0.821
H 2.481 0.768 0.214
H 0.988 -2.678 2.857
H 1.235 0.997 -1.858
H -0.789 -2.715 3.044
H 0.158 1.328 1.810
C 0.033 -2.483 2.377
O 1.613 2.417 -0.398
H -0.145 -0.912 -1.164
H -1.140 0.549 -2.937
H 0.254 2.489 -1.902
C 0.703 1.742 -1.253
N 1.900 1.486 0.648

Structure: CC[C@@H]1CON[C@@H]1C(=O)OC

24
C7H13NO3
H -0.880 -1.294 3.687
H 0.132 -2.370 2.682
N -1.372 -0.676 -1.798
H 1.142 -1.101 -2.454
H 1.546 1.654 1.426
C -0.810 -1.301 0.479
C -0.806 -0.189 -0.537
C 0.744 -0.089 -2.328
H 0.881 3.230 1.001
H 0.060 2.321 -1.174
C 0.757 2.157 0.866
O -0.721 -2.472 0.207
H 1.790 2.086 -1.014
C 0.644 0.289 -0.853
H -1.632 -2.532 2.640
C -0.809 -1.830 2.749
H -1.130 -1.666 -1.859
H 1.330 0.614 -2.915
O -0.594 -0.035 -2.809
H -0.194 1.870 1.313
H 1.374 -0.268 -0.261
H -1.400 0.644 -0.166
C 0.824 1.782 -0.608
O -0.878 -0.826 1.727

Structure: CC[C@@H]1CON[C@H]1C(=O)OC

20
C7H10N2O
H -2.940 1.039 -0.019
C -0.049 -0.163 0.837
C 0.063 -0.736 -1.748
N 0.971 -1.344 -0.970
C 2.719 -2.506 0.619
C -0.930 0.402 -0.059
H 2.218 -3.341 0.137
C -1.685 2.779 -0.187
H -0.078 0.052 1.894
H 3.309 -2.846 1.462
C -1.979 1.386 0.363
O 1.764 -1.599 1.175
N -0.876 0.114 -1.378
H 0.113 -0.977 -2.802
H -1.620 2.746 -1.272
H -2.040 1.409 1.451
H 3.346 -2.001 -0.111
C 0.902 -1.047 0.316
H -2.470 3.479 0.094
H -0.738 3.154 0.200

Structure: CCc1cc(OC)ncn1

10
C2H5NOS
C 0.235 0.126 -0.830
S -0.037 0.453 0.859
H 0.062 -1.944 1.146
C -0.673 -1.167 1.334
H 0.013 -0.862 -1.209
N 0.685 0.966 -1.680
H -0.869 -1.119 2.401
H 1.257 2.738 -1.779
O 0.928 2.198 -1.057
H -1.602 -1.388 0.815

Structure: CS/C=N\O

25
C10H13BrO
C 0.845 0.871 -1.192
O -1.913 0.589 1.752
C 0.872 -0.457 0.799
H 2.200 -2.448 -3.071
C 2.443 -2.481 -2.010
Br -2.471 3.330 1.661
C 1.440 -0.171 -1.896
H 1.705 -2.419 0.606
H -3.494 -0.096 0.603
H 0.239 1.931 1.936
H 0.080 2.817 0.420
C -3.252 0.133 1.643
C 1.467 -1.495 0.095
C -1.618 1.657 0.955
H -2.063 1.568 -0.037
C 1.764 -1.369 -1.263
H 0.642 -0.578 1.849
H 3.527 -2.404 -1.916
H 0.610 1.796 -1.704
H 2.147 -3.454 -1.621
H -3.322 -0.768 2.243
H -3.943 0.887 2.021
C 0.556 0.744 0.164
C -0.120 1.866 0.909
H 1.658 -0.049 -2.949

Structure: CO[C@@H](Br)Cc1ccc(C)cc1

35
C15H11N5O4
H -0.641 4.483 -0.169
O 2.162 2.119 -2.315
C 0.650 0.778 -1.034
C 2.894 -3.149 0.862
C 0.820 -2.865 0.062
C -2.151 1.511 2.450
H -0.731 -4.356 -0.040
H -2.738 1.109 3.254
N 3.275 -1.855 0.649
O 1.991 -0.067 -2.769
C -0.480 -3.326 -0.250
N -2.115 2.872 2.208
H 2.666 0.207 -3.402
H -2.701 3.560 2.643
C 1.167 -1.526 -0.197
H -2.374 -2.768 -1.064
H 0.587 2.798 -0.713
C 0.234 -0.622 -0.784
H 3.502 -4.779 1.505
C -2.056 -0.245 -1.713
H -1.163 -0.158 1.484
H -1.742 0.773 -1.979
C -1.350 0.899 1.535
C -0.782 1.923 0.696
N 1.734 -3.697 0.613
N -1.158 4.437 0.695
C -1.296 3.130 1.158
C -1.023 -1.105 -1.085
O 3.864 -3.893 1.393
C 1.672 1.044 -2.070
C 0.169 1.854 -0.375
C -1.371 -2.455 -0.809
N 2.404 -1.056 0.122
O -3.183 -0.631 -1.934
H -0.736 5.056 1.372

Structure: Nc1[nH]ccc1/C=C(/C(=O)O)c1c(C=O)ccc2nc(O)nnc12